**Bond lengths and angles of CN(C)C=C=CC#N, calculated (gas phase, atoms numbered as in the SMILES, hydrogens last)**

bond,length (Å)
C1-N2,1.448
N2-C3,1.452
N2-C4,1.387
C4=C5,1.316
C5=C6,1.314
C6-C7,1.435
C7#N8,1.158
C1-H9,1.097
C1-H10,1.087
C1-H11,1.088
C3-H12,1.088
C3-H13,1.096
C3-H14,1.088
C4-H15,1.084
C6-H16,1.084

angle,value (degrees)
C1-N2-C3,113.8
C1-N2-C4,115.1
C3-N2-C4,114.5
N2-C4-C5,126.2
C4-C5-C6,174.5
C5-C6-C7,122.0
C6-C7-N8,178.6